Calculated positions (Å), relaxed positions (Å), forces (eV/Å, ±0.009) and work on the way back, half of force times distance (eV), distorted molecules. Atoms in the order of the SMILES, hydrogens last

## C=C/C=C/C=N\CCO

atom x y z x0 y0 z0 Fx Fy Fz work
C1 1.263 -3.876 1.802 1.301 -3.913 1.730 2.129 -0.049 -2.427 0.129
C2 1.191 -2.827 0.919 1.233 -2.823 0.956 0.670 0.218 1.045 0.034
C3 0.265 -1.700 1.163 0.267 -1.762 1.159 -0.363 -4.308 2.827 0.128
C4 0.108 -0.689 0.397 0.182 -0.666 0.382 3.135 3.153 -4.622 0.187
C5 -0.793 0.386 0.600 -0.813 0.365 0.643 -3.181 -1.200 4.005 0.131
N6 -1.093 1.430 0.006 -1.020 1.440 -0.015 1.167 2.840 -3.480 0.093
C7 -0.245 1.778 -1.233 -0.203 1.730 -1.187 2.692 -2.058 3.079 0.177
C8 -0.807 2.911 -1.919 -0.831 2.908 -1.906 -2.348 2.232 -0.623 0.021
O9 -0.978 4.054 -1.045 -0.964 4.011 -1.035 -0.824 -2.107 2.107 0.050
H10 2.071 -4.648 1.566 2.033 -4.685 1.550 -1.375 0.989 0.634 0.003
H11 0.672 -4.000 2.683 0.622 -4.051 2.561 -0.403 0.072 0.168 -0.002
H12 1.970 -2.682 0.105 1.923 -2.706 0.128 -1.250 -0.482 0.970 0.046
H13 -0.417 -1.845 2.031 -0.422 -1.875 1.990 0.489 0.167 -0.584 0.008
H14 0.923 -0.564 -0.448 0.868 -0.542 -0.445 -1.870 -0.261 1.431 0.051
H15 -1.532 0.302 1.506 -1.451 0.194 1.508 1.559 -0.626 -1.137 0.096
H16 0.843 2.011 -0.819 0.806 2.003 -0.868 -2.100 -0.207 -0.835 0.060
H17 -0.113 0.869 -1.836 -0.134 0.873 -1.863 -0.273 0.400 -0.200 0.006
H18 -0.239 3.258 -2.763 -0.204 3.229 -2.736 0.490 0.000 -0.252 0.005
H19 -1.824 2.685 -2.301 -1.805 2.609 -2.305 0.490 -0.260 0.031 0.014
H20 -1.410 3.596 -0.217 -1.388 3.660 -0.245 1.162 1.488 -2.138 0.090

Sum of the work: 1.327 eV. Energy above the relaxed shape: 1.356 eV

## OB(O)/C=C(\O)CCCl

atom x y z x0 y0 z0 Fx Fy Fz work
O1 -2.469 0.890 -2.214 -2.493 0.783 -2.302 2.942 -2.083 -4.376 0.269
B2 -1.910 0.311 -1.038 -1.910 0.459 -1.110 0.519 1.090 -6.521 0.315
O3 -2.540 0.666 -0.008 -2.667 0.668 0.023 -7.781 2.859 6.271 0.594
C4 -0.524 -0.260 -0.928 -0.492 -0.107 -0.946 -1.369 -0.207 -7.937 0.034
C5 0.006 -0.388 0.202 0.067 -0.389 0.250 -0.398 0.754 6.065 0.133
O6 -0.671 -0.284 1.490 -0.548 -0.222 1.439 6.359 -2.250 -1.055 0.348
C7 1.336 -0.618 0.377 1.448 -0.929 0.438 9.638 -8.794 0.802 1.932
C8 2.465 0.031 1.425 2.315 -0.034 1.304 -8.249 1.624 -3.017 0.748
Cl9 2.571 1.540 0.616 2.620 1.537 0.508 1.714 2.396 -0.349 0.057
H10 -1.906 0.634 -3.213 -1.923 0.629 -3.054 -2.527 1.075 4.928 0.411
H11 -3.606 1.121 0.043 -3.532 1.034 -0.173 5.245 -2.136 -0.969 0.392
H12 0.115 -0.420 -1.989 0.142 -0.284 -1.806 -1.530 0.581 3.362 0.326
H13 -1.427 0.067 1.217 -1.433 0.141 1.281 -5.689 2.458 -1.000 0.076
H14 1.413 -1.745 0.837 1.372 -1.895 0.946 -0.902 1.892 -0.057 -0.127
H15 2.051 -1.213 -0.526 1.919 -1.086 -0.530 -2.372 2.872 1.332 0.336
H16 1.635 0.194 2.111 1.830 0.183 2.250 1.545 -0.341 1.799 0.278
H17 3.230 -0.613 1.387 3.285 -0.485 1.481 2.854 -1.789 0.718 -0.002

Sum of the work: 6.120 eV. Energy above the relaxed shape: 6.725 eV

## N#C[C@@H]1CC[C@@H](CO)C1

atom x y z x0 y0 z0 Fx Fy Fz work
N1 1.241 -2.648 -2.697 1.241 -2.648 -2.697 0.038 -0.044 -0.031 0.000
C2 0.736 -1.887 -1.989 0.736 -1.887 -1.989 -0.061 0.043 -0.012 0.000
C3 0.123 -0.910 -1.093 0.123 -0.910 -1.093 0.059 -0.240 -0.202 0.000
C4 0.148 0.523 -1.635 0.148 0.523 -1.635 -0.049 0.000 -0.154 0.000
C5 -0.216 1.348 -0.400 -0.216 1.348 -0.400 -0.832 -0.214 -0.553 0.000
C6 0.308 0.536 0.765 0.394 0.591 0.804 4.196 2.693 2.047 0.294
C7 -0.592 0.442 1.944 -0.592 0.442 1.944 -0.724 -0.377 -0.048 0.000
O8 -1.686 -0.343 1.481 -1.686 -0.343 1.481 -0.463 -0.137 0.338 0.000
C9 0.852 -0.776 0.251 0.852 -0.776 0.251 -0.510 -0.750 -0.387 0.000
H10 -0.910 -1.209 -0.908 -0.910 -1.209 -0.908 0.009 0.004 0.005 0.000
H11 -0.533 0.670 -2.472 -0.533 0.670 -2.472 0.024 -0.010 0.002 0.000
H12 1.158 0.754 -1.975 1.158 0.754 -1.975 0.017 0.009 -0.006 0.000
H13 0.144 2.372 -0.467 0.144 2.372 -0.467 0.099 -0.091 0.188 0.000
H14 -1.300 1.379 -0.292 -1.300 1.379 -0.292 -0.099 0.130 -0.226 0.000
H15 1.254 1.133 1.197 1.254 1.133 1.197 -1.785 -1.123 -0.782 0.000
H16 -0.107 -0.048 2.793 -0.107 -0.048 2.793 0.093 0.015 -0.095 0.000
H17 -0.938 1.429 2.268 -0.938 1.429 2.268 0.079 0.011 -0.083 0.000
H18 -2.316 -0.444 2.196 -2.316 -0.444 2.196 -0.078 -0.055 -0.028 0.000
H19 0.623 -1.600 0.924 0.623 -1.600 0.924 0.025 -0.066 -0.052 0.000
H20 1.926 -0.774 0.070 1.926 -0.774 0.070 -0.038 0.201 0.078 0.000

Sum of the work: 0.294 eV. Energy above the relaxed shape: 0.314 eV